# Geometry and vibrations, calculated (isolated molecules, Å, at the energy minimum)

## NS(=O)(=O)[C@@]12CC[C@H]1Sc1nnc([C@@H](O)c3cc[nH]n3)nc12, C11H12N6O3S2

34
C11H12N6O3S2
N -1.390 -1.683 -2.687
S -1.378 -0.081 -2.981
O -2.579 0.275 -3.666
O -0.093 0.228 -3.518
C -1.379 0.708 -1.331
C -1.367 2.247 -1.604
C -2.936 2.216 -1.520
C -2.719 0.957 -0.661
S -3.426 -0.667 -0.229
C -1.748 -1.076 0.207
N -1.453 -2.080 0.990
N -0.140 -2.289 1.252
C 0.757 -1.474 0.732
C 2.202 -1.714 1.116
O 3.027 -1.732 -0.017
C 2.618 -0.661 2.104
C 2.199 -0.487 3.439
C 2.841 0.657 3.853
N 3.566 1.092 2.800
N 3.445 0.303 1.720
N 0.525 -0.436 -0.112
C -0.734 -0.244 -0.378
H -0.575 -2.147 -3.058
H -2.274 -2.123 -2.892
H -0.920 2.555 -2.545
H -0.914 2.787 -0.777
H -3.378 2.028 -2.490
H -3.423 3.044 -1.016
H -2.446 1.359 0.319
H 2.250 -2.697 1.582
H 3.296 -0.823 -0.189
H 1.532 -1.110 4.008
H 2.842 1.177 4.794
H 4.170 1.890 2.755

Frequencies (harmonic, cm-1): 16, 31, 37, 54, 65, 102, 128, 143, 198, 202, 233, 244, 248, 260, 285, 298, 310, 328, 337, 380, 414, 421, 427, 451, 471, 489, 494, 512, 517, 531, 581, 621, 650, 661, 680, 707, 738, 764, 772, 792, 807, 852, 864, 868, 875, 910, 944, 948, 994, 1035, 1040, 1064, 1069, 1080, 1089, 1102, 1114, 1125, 1131, 1170, 1189, 1214, 1215, 1235, 1236, 1255, 1258, 1287, 1318, 1322, 1351, 1387, 1399, 1407, 1420, 1435, 1488, 1493, 1502, 1507, 1543, 1574, 1578, 1613, 3016, 3095, 3100, 3116, 3164, 3199, 3263, 3280, 3544, 3669, 3687, 3787
Zero-point energy: 651 kJ/mol
Entropy at 298.15 K (vibrations below 60 cm^-1 counted as 60): 592.2 J/(mol K)
Rotational constants (GHz): 0.470, 0.159, 0.154

## NS(=O)(=O)[C@@]12CC[C@H]1Sc1nnc([C@H](O)c3cc[nH]n3)nc12, C11H12N6O3S2

34
C11H12N6O3S2
N 1.902 -0.520 0.834
S 1.587 0.964 1.404
O 2.412 1.165 2.550
O 1.634 1.842 0.284
C -0.163 0.828 1.967
C -0.161 0.234 3.411
C -0.154 1.713 3.942
C -0.832 2.040 2.600
S -1.022 3.334 1.333
C -1.320 1.981 0.226
N -1.850 2.147 -0.964
N -1.952 1.057 -1.754
C -1.568 -0.114 -1.283
C -1.539 -1.286 -2.230
O -1.963 -2.472 -1.589
C -0.143 -1.410 -2.786
C 0.243 -1.709 -4.106
C 1.619 -1.719 -4.076
N 1.975 -1.447 -2.803
N 0.921 -1.246 -1.998
N -1.070 -0.371 -0.052
C -0.923 0.687 0.696
H 1.929 -1.240 1.540
H 1.408 -0.771 -0.026
H -1.093 -0.280 3.631
H 0.692 -0.382 3.679
H 0.862 2.080 4.029
H -0.733 1.929 4.834
H -1.864 1.704 2.747
H -2.230 -1.099 -3.047
H -1.464 -2.529 -0.767
H -0.394 -1.886 -4.953
H 2.354 -1.890 -4.842
H 2.900 -1.332 -2.432

Frequencies (harmonic, cm-1): 27, 42, 56, 88, 101, 107, 128, 146, 182, 219, 235, 236, 258, 288, 301, 318, 346, 365, 384, 394, 410, 427, 447, 458, 488, 502, 509, 521, 540, 580, 619, 647, 666, 673, 711, 724, 749, 764, 778, 802, 808, 842, 866, 873, 878, 900, 946, 948, 998, 1034, 1042, 1064, 1074, 1082, 1096, 1110, 1115, 1119, 1126, 1176, 1194, 1209, 1213, 1222, 1237, 1257, 1260, 1291, 1308, 1323, 1341, 1390, 1395, 1411, 1415, 1448, 1477, 1492, 1508, 1510, 1539, 1565, 1610, 1615, 3008, 3090, 3112, 3126, 3158, 3190, 3267, 3284, 3348, 3619, 3672, 3788
Zero-point energy: 653 kJ/mol
Entropy at 298.15 K (vibrations below 60 cm^-1 counted as 60): 577.0 J/(mol K)
Rotational constants (GHz): 0.457, 0.199, 0.170

## NS(=O)(=O)[C@@]12CCC[C@@H](F)[C@@H]1N[C@H](C(F)F)CC2, C10H17F3N2O2S

35
C10H17F3N2O2S
N 1.946 0.884 -2.180
S 0.389 0.460 -2.494
O -0.196 1.598 -3.136
O 0.323 -0.819 -3.139
C -0.395 0.258 -0.865
C -1.874 0.028 -1.251
C -2.714 -0.533 -0.110
C -2.098 -1.821 0.418
C -0.715 -1.508 0.929
F -0.114 -2.664 1.421
C 0.206 -0.969 -0.166
N 1.571 -0.684 0.269
C 1.806 0.468 1.136
C 1.466 0.255 2.607
F 1.967 -0.936 3.026
F 2.085 1.226 3.333
C 1.143 1.736 0.596
C -0.251 1.507 0.010
H 2.354 1.250 -3.032
H 2.458 0.098 -1.795
H -2.283 0.970 -1.613
H -1.912 -0.681 -2.080
H -3.723 -0.716 -0.475
H -2.806 0.193 0.702
H -2.025 -2.562 -0.381
H -2.692 -2.252 1.223
H -0.791 -0.818 1.770
H 0.278 -1.774 -0.902
H 1.968 -1.516 0.686
H 2.887 0.627 1.151
H 0.409 0.286 2.865
H 1.081 2.470 1.399
H 1.784 2.154 -0.172
H -0.980 1.406 0.819
H -0.554 2.380 -0.569

Frequencies (harmonic, cm-1): 25, 58, 80, 96, 121, 140, 155, 179, 205, 234, 259, 274, 292, 302, 322, 360, 374, 393, 404, 423, 437, 481, 488, 508, 531, 541, 561, 575, 600, 665, 698, 718, 777, 817, 866, 880, 898, 913, 919, 954, 971, 986, 1030, 1049, 1076, 1095, 1105, 1115, 1120, 1135, 1139, 1141, 1161, 1175, 1194, 1204, 1219, 1236, 1261, 1280, 1323, 1329, 1339, 1340, 1353, 1373, 1377, 1384, 1389, 1391, 1399, 1408, 1410, 1427, 1446, 1489, 1495, 1502, 1505, 1511, 1517, 1560, 3032, 3041, 3042, 3047, 3053, 3054, 3075, 3075, 3090, 3097, 3105, 3109, 3113, 3157, 3478, 3544, 3600
Zero-point energy: 755 kJ/mol
Entropy at 298.15 K (vibrations below 60 cm^-1 counted as 60): 538.8 J/(mol K)
Rotational constants (GHz): 0.555, 0.328, 0.261

## NS(=O)(=O)[C@@]12CCCC[C@@H]1[C@@H](NC(=O)c1ncncn1)CC2, C13H19N5O3S

41
C13H19N5O3S
N 0.913 3.207 -1.494
S 0.745 1.948 -0.441
O 1.993 1.734 0.223
O -0.439 2.240 0.316
C 0.441 0.540 -1.532
C 1.582 0.540 -2.562
C 1.705 -0.772 -3.327
C 1.824 -1.942 -2.364
C 0.580 -2.003 -1.496
C 0.354 -0.738 -0.661
C -1.093 -0.775 -0.114
N -1.216 -0.346 1.262
C -0.909 -1.202 2.256
O -0.599 -2.369 2.101
C -0.993 -0.577 3.638
N -1.256 0.730 3.704
C -1.300 1.225 4.937
N -1.117 0.533 6.059
C -0.868 -0.761 5.859
N -0.788 -1.375 4.681
C -1.933 0.101 -1.070
C -0.967 0.658 -2.128
H 1.875 3.508 -1.557
H 0.293 3.959 -1.231
H 1.429 1.372 -3.250
H 2.524 0.714 -2.037
H 2.573 -0.711 -3.984
H 0.834 -0.922 -3.972
H 1.946 -2.878 -2.911
H 2.712 -1.815 -1.738
H -0.288 -2.165 -2.144
H 0.612 -2.844 -0.803
H 1.083 -0.716 0.150
H -1.428 -1.811 -0.126
H -1.286 0.637 1.480
H -1.503 2.283 5.036
H -0.714 -1.372 6.739
H -2.732 -0.477 -1.530
H -2.395 0.911 -0.511
H -1.202 1.680 -2.425
H -0.992 0.048 -3.031

Frequencies (harmonic, cm-1): 19, 29, 38, 50, 74, 103, 136, 140, 163, 185, 197, 220, 240, 249, 276, 286, 317, 332, 339, 348, 374, 395, 425, 437, 455, 491, 492, 522, 554, 572, 593, 634, 652, 675, 698, 703, 726, 746, 798, 819, 848, 861, 871, 883, 901, 919, 948, 957, 973, 979, 996, 1010, 1038, 1043, 1058, 1071, 1090, 1092, 1105, 1130, 1147, 1156, 1164, 1174, 1181, 1188, 1210, 1233, 1253, 1254, 1267, 1280, 1301, 1316, 1323, 1328, 1332, 1348, 1367, 1371, 1379, 1391, 1395, 1401, 1420, 1423, 1462, 1488, 1493, 1494, 1502, 1509, 1514, 1553, 1588, 1593, 1610, 1753, 3008, 3027, 3032, 3039, 3060, 3076, 3079, 3082, 3085, 3089, 3090, 3097, 3105, 3134, 3194, 3196, 3534, 3585, 3646
Zero-point energy: 883 kJ/mol
Entropy at 298.15 K (vibrations below 60 cm^-1 counted as 60): 597.4 J/(mol K)
Rotational constants (GHz): 0.500, 0.171, 0.147

## NS(=O)(=O)[C@@]12CCCC[C@H]1[C@H](NC(=O)c1ncncn1)CC2, C13H19N5O3S

41
C13H19N5O3S
N -2.820 0.783 3.418
S -1.517 1.286 2.537
O -0.346 0.938 3.286
O -1.755 2.651 2.176
C -1.604 0.222 1.078
C -2.913 0.467 0.322
C -2.929 1.795 -0.449
C -1.679 2.015 -1.307
C -0.376 1.814 -0.526
C -0.435 0.438 0.107
C 0.784 -0.167 0.804
N 1.845 -0.514 -0.126
C 1.711 -1.411 -1.120
O 0.703 -2.045 -1.373
C 2.979 -1.581 -1.944
N 4.048 -0.864 -1.588
C 5.124 -1.055 -2.346
N 5.200 -1.876 -3.390
C 4.068 -2.533 -3.645
N 2.930 -2.432 -2.963
C 0.205 -1.373 1.588
C -1.331 -1.220 1.544
H -2.522 0.394 4.301
H -3.481 1.537 3.535
H -3.771 0.400 0.993
H -2.999 -0.362 -0.386
H -3.032 2.621 0.250
H -3.811 1.805 -1.091
H -1.686 1.306 -2.140
H -1.712 3.014 -1.742
H 0.475 1.865 -1.208
H -0.250 2.594 0.225
H -0.671 -0.267 -0.698
H 1.218 0.548 1.500
H 2.748 -0.078 -0.044
H 6.013 -0.494 -2.091
H 4.075 -3.212 -4.487
H 0.506 -2.305 1.118
H 0.574 -1.360 2.610
H -1.750 -1.879 0.783
H -1.812 -1.463 2.490

Frequencies (harmonic, cm-1): 27, 29, 34, 65, 84, 124, 137, 139, 150, 194, 200, 226, 246, 252, 283, 294, 310, 324, 347, 355, 381, 424, 442, 453, 467, 475, 496, 519, 527, 570, 593, 598, 625, 649, 671, 699, 723, 745, 773, 808, 854, 860, 867, 872, 892, 912, 941, 958, 962, 980, 1004, 1012, 1044, 1051, 1075, 1085, 1090, 1095, 1114, 1125, 1142, 1158, 1167, 1173, 1180, 1191, 1221, 1232, 1241, 1274, 1279, 1286, 1298, 1310, 1332, 1336, 1338, 1356, 1365, 1372, 1380, 1383, 1398, 1412, 1424, 1437, 1460, 1483, 1490, 1495, 1497, 1506, 1511, 1570, 1588, 1594, 1612, 1755, 3015, 3020, 3030, 3042, 3053, 3061, 3080, 3085, 3093, 3099, 3109, 3116, 3122, 3148, 3194, 3197, 3536, 3617, 3648
Zero-point energy: 884 kJ/mol
Entropy at 298.15 K (vibrations below 60 cm^-1 counted as 60): 594.2 J/(mol K)
Rotational constants (GHz): 0.665, 0.132, 0.126

## NS(=O)(=O)[C@@]12CCCCC[C@@H]1NCCC2, C10H20N2O2S

35
C10H20N2O2S
N -0.496 2.756 1.765
S -1.234 1.757 0.676
O -2.293 1.091 1.371
O -1.528 2.544 -0.487
C 0.038 0.532 0.273
C 0.325 -0.253 1.569
C -0.605 -1.413 1.945
C -0.206 -2.738 1.303
C -0.436 -2.814 -0.200
C 0.199 -1.685 -1.008
C -0.540 -0.342 -0.882
N -0.559 0.328 -2.183
C 0.733 0.885 -2.568
C 1.281 1.881 -1.552
C 1.335 1.231 -0.175
H -0.995 2.748 2.642
H -0.404 3.687 1.386
H 1.341 -0.648 1.479
H 0.370 0.468 2.388
H -0.557 -1.532 3.028
H -1.640 -1.165 1.713
H 0.853 -2.921 1.513
H -0.760 -3.548 1.783
H -1.511 -2.820 -0.404
H -0.049 -3.768 -0.564
H 1.256 -1.590 -0.744
H 0.160 -1.946 -2.065
H -1.582 -0.568 -0.644
H -1.232 1.083 -2.146
H 0.620 1.352 -3.545
H 1.439 0.058 -2.689
H 2.286 2.198 -1.838
H 0.647 2.767 -1.537
H 1.647 1.937 0.597
H 2.097 0.447 -0.199

Frequencies (harmonic, cm-1): 58, 98, 138, 160, 186, 196, 217, 254, 267, 280, 301, 316, 326, 353, 383, 407, 423, 447, 487, 509, 519, 535, 565, 598, 650, 682, 751, 811, 827, 840, 858, 864, 885, 890, 934, 944, 971, 991, 998, 1022, 1054, 1081, 1088, 1102, 1114, 1127, 1144, 1160, 1167, 1179, 1218, 1225, 1241, 1259, 1268, 1296, 1314, 1331, 1352, 1354, 1373, 1380, 1384, 1386, 1395, 1397, 1401, 1404, 1410, 1484, 1488, 1490, 1494, 1496, 1504, 1507, 1510, 1530, 1593, 3010, 3021, 3025, 3027, 3030, 3036, 3045, 3046, 3049, 3065, 3072, 3078, 3082, 3089, 3089, 3106, 3107, 3534, 3534, 3645
Zero-point energy: 815 kJ/mol
Entropy at 298.15 K (vibrations below 60 cm^-1 counted as 60): 481.1 J/(mol K)
Rotational constants (GHz): 0.739, 0.572, 0.413